## Computed reaction enthalpies from bond strengths (isolated molecules, 298.15 K, bond dissociation enthalpies in kJ/mol, ±3 kJ/mol)

C=CC(CC(C=C)[Si](C)(C)C)c1ccccc1 + ClCl -> C=CC(CCl)[Si](C)(C)C + C=CC(Cl)c1ccccc1
Broken: C-C in C=CC(CC(C=C)[Si](C)(C)C)c1ccccc1 276, Cl-Cl in ClCl 242
Formed: C-Cl in C=CC(CCl)[Si](C)(C)C 346, C-Cl in C=CC(Cl)c1ccccc1 258
ΔH = 518 - 604 = -86 kJ/mol

C=CC(CC(C=C)c1ccc(Cl)cc1)B(O)O + Cl -> C=CCl + C=CC(CCB(O)O)c1ccc(Cl)cc1
Broken: C-C in C=CC(CC(C=C)c1ccc(Cl)cc1)B(O)O 396, Cl-H in Cl 431
Formed: C-Cl in C=CCl 396, C-H in C=CC(CCB(O)O)c1ccc(Cl)cc1 394
ΔH = 827 - 790 = 37 kJ/mol